**Conformers, calculated (isolated molecules, atoms numbered as in the SMILES, hydrogens last, ±0.004 eV)**

C[Si](C)(C)[C@H]1C=CCC[C@H]1CC#N:

conformer: shape, relative energy (eV)
- 1: C1-Si2-C5-C6 161°; C9-C10-C11-C12 -177°, 0.000
- 2: C1-Si2-C5-C6 45°; C9-C10-C11-C12 -66°, 0.014
- 3: C1-Si2-C5-C6 -173°; C9-C10-C11-C12 -52°, 0.017
- 4: C1-Si2-C5-C6 163°; C9-C10-C11-C12 42°, 0.039

C[Si](C)(C)[C@H]1C=CCC[C@@H]1CC#N:

- 1: C1-Si2-C5-C6 -66°; C9-C10-C11-C12 171°, 0.000
- 2: C1-Si2-C5-C6 175°; C9-C10-C11-C12 55°, 0.004
- 3: C1-Si2-C5-C6 -59°; C9-C10-C11-C12 64°, 0.042
- 4: C1-Si2-C5-C6 60°; C9-C10-C11-C12 -63°, 0.048

CC(=O)Oc1c(CN)cccc1C(N)=O:

- 1: C1-C2-O4-C5 -168°; C2-O4-C5-C6 93°; C5-C6-C7-N8 -62°; C6-C7-N8-H21 -55°; C11-C12-C13-N14 -133°; hydrogen bond N14-H···O3 2.05 Å, 0.000
- 2: C1-C2-O4-C5 -171°; C2-O4-C5-C6 94°; C5-C6-C7-N8 -63°; C6-C7-N8-H21 -53°; C11-C12-C13-N14 161°, 0.036
- 3: C1-C2-O4-C5 -176°; C2-O4-C5-C6 -89°; C5-C6-C7-N8 -70°; C6-C7-N8-H21 -59°; C11-C12-C13-N14 -162°, 0.053
- 4: C1-C2-O4-C5 -165°; C2-O4-C5-C6 -87°; C5-C6-C7-N8 -161°; C6-C7-N8-H21 73°; C11-C12-C13-N14 -38°, 0.070
- 5: C1-C2-O4-C5 -177°; C2-O4-C5-C6 -77°; C5-C6-C7-N8 -158°; C6-C7-N8-H21 -172°; C11-C12-C13-N14 -164°, 0.071

NC(=O)c1ccnc(-c2ccncc2)n1:

- 1: H16-N1-C2-O3 179°; N1-C2-C4-C5 -179°; N7-C8-C9-C10 0°, 0.000
- 2: H16-N1-C2-O3 10°; N1-C2-C4-C5 -37°; N7-C8-C9-C10 -176°, 0.334

C#CC/C(CC=O)=N/C:

- 1: C2-C3-C4-C5 -56°; C3-C4-C5-C6 -84°; C4-C5-C6-O7 0°, 0.000
- 2: C2-C3-C4-C5 51°; C3-C4-C5-C6 -102°; C4-C5-C6-O7 -121°, 0.004
- 3: C2-C3-C4-C5 46°; C3-C4-C5-C6 -95°; C4-C5-C6-O7 -30°, 0.023
- 4: C2-C3-C4-C5 -59°; C3-C4-C5-C6 -90°; C4-C5-C6-O7 -119°, 0.028
- 5: C2-C3-C4-C5 65°; C3-C4-C5-C6 84°; C4-C5-C6-O7 -104°, 0.046

C#CC/C(CC=O)=N\C:

- 1: C2-C3-C4-C5 -87°; C3-C4-C5-C6 -70°; C4-C5-C6-O7 3°, 0.000
- 2: C2-C3-C4-C5 -89°; C3-C4-C5-C6 -78°; C4-C5-C6-O7 94°, 0.024
- 3: C2-C3-C4-C5 -95°; C3-C4-C5-C6 65°; C4-C5-C6-O7 -117°, 0.041
- 4: C2-C3-C4-C5 122°; C3-C4-C5-C6 -64°; C4-C5-C6-O7 3°, 0.074